## Reaction energies, calculated (gas phase, 298.15 K, from a machine-learned potential, ±3 kJ/mol)

reaction: type; ΔH (kJ/mol)
CC(=O)c1coc(N(C)C)n1 + hydrogen cyanide, C#N = CN(C)c1nc(C(C)(O)C#N)co1: addition of hydrogen cyanide to the carbonyl group; -36.1
CC(=O)c1coc(N)n1 + methane, C = ethane, CC + Nc1nc(C=O)co1: exchange of groups with methane; 44.2
CC(=O)c1coc(S)n1 + hydrogen, [H][H] = CC(O)c1coc(S)n1: hydrogenation of the C=O bond; -55.7
CC(=O)c1nc(C(=O)O)co1 + methanol, CO = COC(C)(O)c1nc(C(=O)O)co1: addition of methanol to the carbonyl group; -41.1
CC(=O)c1nc(C(C)(C)C)co1 + hydrogen cyanide, C#N = CC(C)(C)c1coc(C(C)(O)C#N)n1: addition of hydrogen cyanide to the carbonyl group; -38.8
CC(=O)c1nc(C(F)(F)F)co1 + chlorine, ClCl = CC(=O)c1nc(C(F)(F)F)c(Cl)o1 + hydrogen chloride, Cl: chlorination of the aromatic ring; -94.8